## Conformers of C(=N/c1ncc[nH]1)/N1COCC[C@@H]2CCNC[C@H]21 (calculated, isolated molecules, atoms numbered as in the SMILES, hydrogens last, ±0.4 kJ/mol)

| conformer | shape | ΔE (kJ/mol) |
| --- | --- | --- |
| 1 | C1-N2-C3-N4 57°; N2-C1-N8-C9 171°; C12 on C13 equatorial; N8 on C18 equatorial | 0.00 |
| 2 | C1-N2-C3-N4 65°; N2-C1-N8-C9 171°; C12 on C13 equatorial; N8 on C18 equatorial | 0.03 |
| 3 | C1-N2-C3-N4 57°; N2-C1-N8-C9 173°; C12 on C13 equatorial; N8 on C18 equatorial | 4.83 |
| 4 | C1-N2-C3-N4 45°; N2-C1-N8-C9 176°; C12 on C13 equatorial; N8 on C18 equatorial | 13.42 |
| 5 | C1-N2-C3-N4 52°; N2-C1-N8-C9 176°; C12 on C13 equatorial; N8 on C18 equatorial | 13.49 |